Computed positions (Å) and forces (eV/Å, ±0.009), distorted molecules. Atoms in the order of the SMILES, hydrogens last

# Nc1ccc(-c2c[nH]c3ccccc23)cc1

Energy above the relaxed shape: 0.375 eV

28
positions, forces
N 4.656 -0.917 1.776 -0.023 0.015 0.000
C 3.327 -0.640 1.439 0.007 -0.001 0.011
C 2.293 -0.906 2.338 0.025 -0.008 0.013
C 0.982 -0.582 2.022 -0.013 0.007 -0.013
C 0.655 0.030 0.809 -0.008 -0.007 0.000
C -0.730 0.388 0.486 0.035 0.000 0.040
C -1.654 0.912 1.350 0.027 -0.004 0.033
N -2.847 1.116 0.695 0.016 -0.009 0.000
C -2.716 0.728 -0.614 -0.047 0.158 0.512
C -3.648 0.735 -1.652 0.067 0.665 2.399
C -3.167 0.253 -2.798 -4.048 -0.181 -5.300
C -1.932 -0.237 -3.071 2.059 -0.502 0.606
C -1.010 -0.239 -2.038 0.365 -0.128 0.009
C -1.395 0.261 -0.786 0.002 -0.013 -0.039
C 1.698 0.297 -0.083 0.032 -0.007 0.008
C 3.012 -0.032 0.224 -0.039 0.000 0.006
H 4.761 -1.659 2.448 -0.001 -0.008 0.005
H 5.256 -1.065 0.981 0.009 -0.003 -0.009
H 2.518 -1.381 3.285 -0.001 0.008 -0.008
H 0.193 -0.824 2.721 -0.006 -0.002 0.003
H -1.543 1.178 2.388 0.005 -0.001 -0.003
H -3.673 1.507 1.107 0.017 -0.002 -0.013
H -4.655 1.100 -1.502 0.047 -0.073 -0.201
H -3.931 0.244 -3.707 1.600 0.019 1.903
H -1.649 -0.620 -4.041 -0.199 0.072 0.010
H -0.015 -0.631 -2.192 0.061 -0.004 0.044
H 1.482 0.788 -1.022 -0.002 0.003 -0.002
H 3.802 0.196 -0.479 0.015 0.006 -0.014

# C=C(C)CC(=O)/C=C(/O)c1ccc(N)cc1

Energy above the relaxed shape: 2.515 eV

31
positions, forces
C -0.650 -0.057 -4.583 1.858 3.567 0.360
C -1.009 0.568 -3.426 4.298 3.052 -4.546
C -0.375 1.970 -3.161 -2.898 0.339 -3.008
C -1.891 0.096 -2.469 -1.736 -5.177 0.969
C -1.234 -0.121 -1.157 -0.555 2.587 3.207
O -1.573 0.616 -0.173 0.749 -2.015 -2.284
C -0.151 -1.072 -1.107 -0.774 0.405 -0.517
C 0.630 -1.283 -0.075 4.185 -1.818 2.841
O 1.706 -2.221 -0.282 -1.559 1.118 -1.329
C 0.723 -0.777 1.326 -4.100 -1.073 -0.679
C 1.845 -0.359 1.950 1.175 -0.050 -2.876
C 1.803 0.115 3.229 4.593 1.051 0.022
C 0.683 0.169 3.923 -2.407 -1.240 -0.187
N 0.688 0.542 5.229 -2.131 -0.344 1.021
C -0.481 -0.392 3.269 -1.709 3.209 9.564
C -0.539 -0.847 2.106 4.213 -0.830 -6.191
H 0.094 0.398 -5.373 -1.624 -0.875 1.900
H -1.054 -0.962 -4.783 -1.122 -2.783 -0.833
H -1.236 2.734 -3.121 1.291 -0.999 0.170
H 0.306 2.311 -3.970 -0.502 -0.510 0.418
H 0.136 1.980 -2.281 1.317 0.148 2.638
H -2.290 -0.938 -2.813 0.576 1.332 0.495
H -2.738 0.655 -2.322 -1.867 1.762 0.395
H 0.145 -1.586 -1.984 -0.113 -0.485 -0.801
H 2.114 -2.490 0.534 -0.179 0.272 0.598
H 2.749 -0.281 1.301 -0.535 -0.096 0.960
H 2.802 0.463 3.610 -1.276 -0.234 0.055
H -0.195 0.816 5.657 0.379 -0.229 -0.417
H 1.403 1.153 5.472 1.359 1.046 0.491
H -1.407 -0.369 3.958 1.274 -0.168 -1.229
H -1.394 -1.177 1.672 -2.177 -0.962 -1.206

# FC(F)(F)OC[C@@H](Cl)C1CC1

Energy above the relaxed shape: 3.256 eV

19
positions, forces
F 3.345 0.955 -0.347 0.497 1.811 0.374
C 2.669 -0.106 -0.511 1.548 -2.974 0.141
F 3.146 -0.700 -1.677 -1.081 0.602 1.220
F 3.144 -1.029 0.511 -1.523 1.586 -1.718
O 1.349 0.120 -0.494 2.149 -1.538 -0.139
C 0.696 -1.142 -0.757 -6.009 10.522 -7.723
C -0.963 -0.530 -0.686 5.840 1.704 -2.570
Cl -1.925 -1.775 -1.140 -2.405 -2.552 -1.212
C -1.086 -0.117 0.629 -2.136 2.719 6.003
C -2.320 0.914 0.935 0.842 -0.890 -2.700
C -0.887 1.361 1.059 -0.538 -0.910 2.548
H 0.705 -1.374 -1.777 0.966 -0.853 -1.118
H 0.798 -1.740 -0.097 1.569 -7.749 8.071
H -0.974 0.406 -1.358 -0.101 -1.724 0.493
H -0.848 -0.881 1.421 -0.525 0.919 -0.815
H -2.910 1.147 -0.016 1.136 -0.176 1.359
H -2.984 0.747 1.744 0.019 -0.098 0.874
H -0.535 1.634 2.125 -0.560 -1.110 -1.698
H -0.464 2.075 0.425 0.310 0.709 -1.389

# CN(C)[C@@H](CO)Cc1cccs1

Energy above the relaxed shape: 0.611 eV

27
positions, forces
C 1.089 -0.883 -1.305 -1.050 -2.033 -0.633
N 0.518 0.451 -1.385 1.141 -0.039 1.017
C -0.707 0.491 -2.127 -0.984 -0.110 1.576
C 0.504 1.158 -0.077 -1.973 -1.220 -0.564
C 0.577 2.610 -0.346 0.754 1.875 0.714
O 1.619 2.933 -1.260 -0.329 0.307 0.816
C -0.759 0.860 0.825 2.732 -1.914 0.330
C -0.749 -0.593 1.339 -0.824 1.046 -0.606
C 0.167 -1.209 2.133 0.616 0.067 0.398
C -0.171 -2.546 2.429 -0.888 -1.761 -0.554
C -1.371 -2.965 1.784 3.460 2.953 1.504
S -2.046 -1.667 0.963 -0.167 0.676 -0.537
H 0.353 -1.701 -0.882 1.210 1.507 -0.493
H 2.021 -0.923 -0.727 -0.375 0.249 -0.085
H 1.324 -1.257 -2.341 -0.141 0.502 0.840
H -1.109 1.499 -2.120 -0.052 0.146 -0.077
H -1.481 -0.183 -1.681 0.327 0.278 -0.414
H -0.523 0.211 -3.123 0.165 -0.451 -1.297
H 1.369 0.839 0.447 0.877 -0.282 0.452
H -0.362 2.987 -0.729 -0.455 0.099 -0.117
H 0.772 3.156 0.613 -0.106 -0.379 -0.755
H 1.610 2.161 -1.817 0.249 -0.620 -0.708
H -0.671 1.492 1.683 -0.264 0.609 0.476
H -1.626 1.043 0.282 -1.575 0.502 -0.753
H 1.079 -0.716 2.484 -0.413 -0.210 -0.092
H 0.459 -3.245 3.022 -0.629 0.715 -0.520
H -1.786 -3.885 1.836 -1.307 -2.513 0.076

# O=C(CCF)/N=C/CCl

Energy above the relaxed shape: 1.078 eV

16
positions, forces
O 2.308 0.588 0.597 -0.029 -0.055 0.185
C 1.310 0.507 -0.075 0.856 0.702 0.228
C 1.311 0.117 -1.533 0.782 1.272 1.758
C 0.188 -0.784 -1.664 0.850 -3.036 -7.935
F 0.322 -1.974 -1.064 0.062 -0.671 1.875
N 0.034 0.866 0.421 -0.033 -0.021 0.064
C -0.397 0.221 1.425 0.016 -0.007 0.025
C -1.695 0.587 2.057 -0.014 0.016 0.042
Cl -2.773 -0.835 2.056 0.010 0.004 -0.009
H 1.177 1.026 -2.123 -0.211 -0.176 -0.026
H 2.285 -0.307 -1.763 -0.170 -0.193 -0.056
H -0.779 -0.416 -1.684 -1.747 0.865 1.014
H 0.268 -1.175 -2.907 -0.358 1.296 2.855
H 0.153 -0.615 1.860 -0.008 0.004 -0.004
H -1.549 0.872 3.097 -0.007 -0.004 -0.017
H -2.178 1.386 1.507 0.002 0.002 -0.001

# C=C[C@@H](OC)OC/C=C\C(F)(F)F

Energy above the relaxed shape: 1.415 eV

24
positions, forces
C 3.064 -0.135 1.365 2.915 -1.552 -0.946
C 2.025 0.618 1.602 -1.312 -0.470 3.877
C 1.184 1.333 0.662 -1.591 -0.584 -1.532
O 1.632 1.039 -0.653 -0.125 -0.127 2.048
C 0.962 1.794 -1.589 -1.094 -0.223 -1.002
O -0.270 1.023 0.821 2.029 -0.346 -0.564
C -0.527 -0.348 0.521 -2.101 0.244 7.369
C -2.034 -0.537 0.687 3.807 1.858 0.754
C -2.721 -1.211 -0.139 -6.565 -2.333 -1.766
C -2.335 -1.986 -1.339 2.188 0.389 2.505
F -1.316 -2.803 -0.915 -0.301 -0.404 -0.965
F -1.838 -1.137 -2.186 1.004 0.824 -2.096
F -3.242 -2.687 -1.943 -0.819 -0.672 -0.043
H 3.444 -0.244 0.320 -0.384 0.076 1.005
H 3.699 -0.663 2.155 -1.324 0.921 -1.054
H 1.665 0.645 2.695 0.446 0.295 -1.762
H 1.191 2.388 0.866 0.032 0.661 -0.122
H 1.430 1.591 -2.517 0.519 -0.072 -0.966
H -0.090 1.511 -1.710 0.052 0.018 0.291
H 1.017 2.839 -1.396 0.058 0.966 0.304
H -0.210 -0.674 -0.339 1.841 -1.263 -4.875
H -0.049 -1.052 1.335 -0.528 1.316 -1.328
H -2.522 -0.002 1.457 -0.211 0.422 0.747
H -3.854 -1.243 -0.026 1.465 0.055 0.123